Distorted molecules, calculated forces (kcal/mol/Å, ±0.2) and positions (Å). Atoms in the order of the SMILES, hydrogens last

**N#CCc1nccc(C2CCC2)n1**

Energy above the relaxed shape: 18.4 kcal/mol

atom Fx Fy Fz x y z
N1 3.2 4.7 1.3 -4.087 1.681 1.226
C2 -21.2 -12.0 17.1 -3.424 1.682 0.278
C3 76.0 25.1 -11.8 -2.687 1.541 -0.933
C4 -32.7 34.4 33.3 -1.808 0.280 -0.992
N5 13.6 -85.3 -33.7 -2.386 -0.741 -1.533
C6 27.1 76.3 43.7 -1.632 -1.909 -1.522
C7 -50.6 86.2 -10.5 -0.366 -1.962 -0.888
C8 -63.0 1.7 -16.3 0.146 -0.762 -0.312
C9 -9.9 -25.7 -1.4 1.460 -0.681 0.366
C10 4.4 15.8 -5.4 1.486 -0.134 1.810
C11 32.2 36.3 49.3 2.796 0.563 1.412
C12 11.7 -15.3 -73.1 2.406 0.460 0.003
N13 74.6 -23.1 9.7 -0.686 0.348 -0.331
H14 -21.2 2.3 -16.0 -3.288 1.553 -1.802
H15 -23.6 -19.8 -0.1 -1.948 2.405 -0.991
H16 -23.2 -33.9 -20.7 -2.022 -2.762 -1.952
H17 39.2 -60.8 0.9 0.163 -2.820 -0.891
H18 -5.5 18.3 2.2 1.952 -1.682 0.298
H19 -1.4 -5.5 0.1 0.711 0.626 1.934
H20 -1.7 -10.4 9.5 1.495 -0.818 2.630
H21 -5.4 -5.6 -0.6 3.702 0.001 1.651
H22 -6.2 -15.4 -1.5 2.985 1.594 1.785
H23 -5.8 0.1 19.0 3.147 0.247 -0.805
H24 -10.7 11.7 4.9 1.850 1.296 -0.380

**COO[C@@H]1C[C@H](CO)CO1**

Energy above the relaxed shape: 6.2 kcal/mol

atom Fx Fy Fz x y z
C1 -7.0 15.8 -36.3 1.262 2.593 0.186
O2 -24.1 -43.8 19.0 0.777 2.164 1.394
O3 24.9 22.3 10.0 0.584 0.674 1.218
C4 2.3 2.0 -17.4 -0.779 0.386 1.167
C5 11.7 -14.2 -15.1 -0.834 -1.115 1.075
C6 12.5 35.1 26.0 -0.768 -1.408 -0.476
C7 -22.8 -31.2 -11.0 0.598 -1.884 -0.954
O8 11.8 27.1 21.6 1.627 -0.972 -0.885
C9 5.5 5.2 13.8 -1.134 -0.032 -1.085
O10 3.2 -12.3 -4.1 -1.385 0.893 0.015
H11 17.7 -0.9 19.8 0.543 2.437 -0.667
H12 3.8 10.6 -3.5 1.349 3.656 0.356
H13 2.2 -4.3 -6.3 2.249 2.189 -0.010
H14 -10.2 10.9 13.9 -1.264 0.800 2.018
H15 -6.5 -5.0 -0.6 -1.775 -1.428 1.501
H16 -7.1 6.0 -5.5 -0.024 -1.611 1.636
H17 -12.2 -13.9 -8.3 -1.497 -2.149 -0.702
H18 4.3 -1.2 6.6 0.824 -2.816 -0.431
H19 1.4 5.3 -0.6 0.499 -2.193 -2.000
H20 4.2 -8.5 -17.2 1.535 -0.463 -0.049
H21 -11.6 -2.8 -11.0 -2.051 -0.042 -1.632
H22 -3.8 -2.2 6.3 -0.326 0.350 -1.724